# Vibrations of COC(=O)COC(=O)CC1CC1, C8H12O4 (calculated, gas phase, harmonic)

Frequencies (harmonic, cm-1): 23, 34, 38, 89, 103, 134, 149, 168, 235, 288, 308, 347, 371, 385, 515, 578, 585, 698, 733, 778, 818, 850, 891, 910, 917, 973, 1011, 1030, 1054, 1059, 1078, 1104, 1134, 1164, 1187, 1197, 1201, 1222, 1234, 1263, 1275, 1301, 1364, 1418, 1443, 1463, 1470, 1478, 1482, 1498, 1509, 1523, 1808, 1824, 3046, 3068, 3088, 3092, 3144, 3150, 3151, 3152, 3181, 3184, 3231, 3244
Zero-point energy: 123.6 kcal/mol
Entropy at 298.15 K (vibrations below 60 cm^-1 counted as 60): 473.7 J/(mol K)
Rotational constants (GHz): 2.221, 0.421, 0.388